**Geometry, calculated (isolated molecules, Å, at the energy minimum)**

31
C8H19N3O
C -0.2712 -0.4981 0.4226
C -0.3777 0.4212 -0.7871
N 1.6619 -0.6374 -1.7587
C -0.3794 0.9912 2.3808
C -1.5031 -1.0971 2.4031
C 1.1989 -0.8225 0.6917
H 1.7446 0.0902 0.9375
H 1.3134 -2.4170 -0.7495
H 0.3597 0.5578 -2.7896
H -0.0029 -1.8038 -3.2305
H -2.1598 -0.7029 3.1779
H -2.0653 -1.8186 1.8126
H -1.3570 2.9016 -0.7769
N -1.0545 -0.0036 1.5587
H 0.2563 3.6319 -0.9421
H -1.3983 -1.1155 -2.7247
H -1.0963 1.3925 3.0970
H -0.3929 2.6191 -2.2436
C 1.8026 -1.4618 -0.5573
H 0.4619 0.5703 2.9512
H -0.7554 -1.4251 0.1058
C 0.2940 -0.2153 -2.0143
H -1.4403 0.6075 -0.9826
C -0.3434 2.7519 -1.1590
H 1.2895 -1.5048 1.5402
H 2.8646 -1.6606 -0.4166
H -0.0083 1.8001 1.7611
H -0.6760 -1.6243 2.9031
O 0.2764 1.6572 -0.5216
N -0.4663 -1.3822 -2.4361
H 2.2241 0.1977 -1.6530
SMILES: CO[C@H]1[C@H](N)NCC[C@H]1N(C)C